Isomers, computed (isolated molecules, 298.15 K)

C6H10O3Si (±1.9 kJ/mol):

isomer	relative enthalpy (kJ/mol)
C#CCCOC(=O)OC[SiH3]	193
CC#CCOC(=O)OC[SiH3]	191
C=C[C@@H]([SiH3])O/C=C/C(=O)O	128
C#CCCO[SiH2]CC(=O)O	21
OCCO[SiH2]c1ccco1	0

C11H11BrO2 (±1 kJ/mol):

isomer	relative enthalpy (kJ/mol)
Cc1ccc(C(=O)/C=C/[C@@H](O)Br)cc1	5
Cc1ccc(C(=O)/C=C\[C@@H](O)Br)cc1	0

C13H17NO2 (±1.1 kJ/mol):

isomer	relative enthalpy (kJ/mol)
C=C(CO/C=C/N(C)C)Oc1ccccc1	3
C=C(CO/C=C\N(C)C)Oc1ccccc1	0

C13H17N5O (±1.2 kJ/mol):

isomer	relative enthalpy (kJ/mol)
NN[C@H]1C[C@H](Cc2cc(CO)cc3nnncc23)C1	3
NN[C@H]1C[C@@H](Cc2cc(CO)cc3nnncc23)C1	0

C15H9N3O2 (±4 kJ/mol):

isomer	relative enthalpy (kJ/mol)
C#Cc1cc(NC(=O)c2cccc3cnoc23)ccn1	80
c1cc2cc(Oc3cnc4oncc4c3)ccc2cn1	0

C8H8N2 (±1.9 kJ/mol):

isomer	relative enthalpy (kJ/mol)
C#Cc1c[nH]c(C2CC2)n1	71
C#Cc1cc(CN)ccn1	23
C#Cc1ccc(CN)nc1	12
C#Cc1cnc(CC)nc1	0

C7H13NO2 (±0.8 kJ/mol):

isomer	relative enthalpy (kJ/mol)
CC(=O)O/C=N\CC(C)C	1
CC(=O)O/C=N/CC(C)C	0

C12H26N2OSi (±1.1 kJ/mol):

isomer	relative enthalpy (kJ/mol)
C[Si](C)(C)NC[C@@H]1CCC[C@H](C(N)=O)CC1	1
C[Si](C)(C)NC[C@@H]1CCC[C@@H](C(N)=O)CC1	0